Computed bond lengths and angles (gas phase, atoms numbered as in the SMILES, hydrogens last)

**O=C(/C=C(\O)C(=O)O)CC(F)(F)F**

| bond | length (Å) |
| --- | --- |
| O1=C2 | 1.234 |
| C2-C3 | 1.448 |
| C3=C4 | 1.352 |
| C4-O5 | 1.330 |
| C4-C6 | 1.506 |
| C6=O7 | 1.197 |
| C6-O8 | 1.336 |
| C2-C9 | 1.514 |
| C9-C10 | 1.510 |
| C10-F11 | 1.335 |
| C10-F12 | 1.338 |
| C10-F13 | 1.334 |

| angle | value (degrees) |
| --- | --- |
| O1-C2-C3 | 121.8 |
| O1-C2-C9 | 119.0 |
| C3-C2-C9 | 119.2 |
| C2-C3-C4 | 119.3 |
| C3-C4-O5 | 124.6 |
| C3-C4-C6 | 121.5 |
| O5-C4-C6 | 113.9 |
| C4-C6-O7 | 122.6 |
| C4-C6-O8 | 114.3 |
| O7-C6-O8 | 123.1 |
| C2-C9-C10 | 112.6 |
| C9-C10-F11 | 110.5 |
| C9-C10-F12 | 111.9 |
| C9-C10-F13 | 111.6 |

**O=C(/C=C(/O)C(=O)O)C[C@H]1CO1**

| bond | length (Å) |
| --- | --- |
| O1=C2 | 1.232 |
| C2-C3 | 1.453 |
| C3=C4 | 1.355 |
| C4-O5 | 1.328 |
| C4-C6 | 1.525 |
| C6=O7 | 1.212 |
| C6-O8 | 1.301 |
| C2-C9 | 1.507 |
| C9-C10 | 1.499 |
| C10-C11 | 1.458 |
| C11-O12 | 1.433 |
| O12-C10 | 1.427 |

| angle | value (degrees) |
| --- | --- |
| O1-C2-C3 | 125.2 |
| O1-C2-C9 | 119.5 |
| C3-C2-C9 | 115.3 |
| C2-C3-C4 | 128.9 |
| C3-C4-O5 | 118.6 |
| C3-C4-C6 | 131.1 |
| O5-C4-C6 | 110.3 |
| C4-C6-O7 | 115.8 |
| C4-C6-O8 | 120.6 |
| O7-C6-O8 | 123.7 |
| C2-C9-C10 | 113.2 |
| C9-C10-C11 | 121.0 |
| C9-C10-O12 | 114.7 |
| C11-C10-O12 | 59.5 |